# Conformers, computed (isolated molecules, atoms numbered as in the SMILES, hydrogens last, machine-learned potential, ±0.004 eV)

## C=C(/C=N/O)c1nnns1

conformer: shape | ΔE (eV)
1: C1-C2-C3-N4 -180°; C3-N4-O5-H14 -179°; C1-C2-C6-N7 1° | 0.000
2: C1-C2-C3-N4 -1°; C3-N4-O5-H14 179°; C1-C2-C6-N7 -180° | 0.173
3: C1-C2-C3-N4 -30°; C3-N4-O5-H14 178°; C1-C2-C6-N7 -13° | 0.208

## CCc1nc(C(N)=O)cs1

1: C1-C2-C3-N4 84°; N4-C5-C6-N7 -1°; C5-C6-N7-H16 179° | 0.000
2: C1-C2-C3-N4 -44°; N4-C5-C6-N7 0°; C5-C6-N7-H16 180° | 0.007
3: C1-C2-C3-N4 -85°; N4-C5-C6-N7 -155°; C5-C6-N7-H16 27° | 0.303

## C[Si](C)(C)c1cccnc1C(=O)O

1: C1-Si2-C5-C6 114°; N9-C10-C11-O12 -179°; C10-C11-O13-H26 0°; hydrogen bond O13-H···N9 1.92 Å | 0.000
2: C1-Si2-C5-C6 -115°; N9-C10-C11-O12 -179°; C10-C11-O13-H26 -180° | 0.225

## C[C@H]1C(=O)NC(=O)[C@H]1C(F)F

conformer: shape; ΔE (eV)
1: C6-C8-C9-F10 -176°; 0.000
2: C6-C8-C9-F10 174°; 0.076
3: C6-C8-C9-F10 -57°; 0.114